Enthalpies of homolysis, calculated (isolated molecules, 298.15 K, from a machine-learned potential, ±1.9 kJ/mol):

O=[N+]([O-])c1nc(F)no1:

bond,radicals formed,enthalpy of homolysis (kJ/mol)
C-F,O=[N+]([O-])c1n[c]no1 + [F],545
C-N,O=[N+][O-] + Fc1n[c]on1,267

O=[N+]([O-])c1ncn[nH]1:

bond,radicals formed,enthalpy of homolysis (kJ/mol)
C-H,O=[N+]([O-])c1n[c]n[nH]1 + [H],503
N-H,O=[N+]([O-])C1=NC=N[N]1 + [H],476
C-N,O=[N+][O-] + [c]1ncn[nH]1,296

O=[N+]([O-])c1ncsn1:

bond,radicals formed,enthalpy of homolysis (kJ/mol)
C-H,O=[N+]([O-])c1n[c]sn1 + [H],476
C-N,O=[N+][O-] + [c]1ncsn1,270

O=[N+]([O-])c1nn[nH]n1:

bond,radicals formed,enthalpy of homolysis (kJ/mol)
N-H,O=[N+]([O-])C1=N[N]N=N1 + [H],487
C-N,O=[N+][O-] + [c]1nn[nH]n1,291